**Reaction enthalpies from bond strengths, computed (isolated molecules, 298.15 K, bond dissociation enthalpies in kJ/mol, from a machine-learned potential, ±3 kJ/mol)**

OC(c1cncnc1)C1CCCCC1 + ClCl -> Cl + OC(c1cncnc1)C1CCCCC1Cl
Broken: H-C in OC(c1cncnc1)C1CCCCC1 415.8, Cl-Cl in ClCl 242.0
Formed: H-Cl in Cl 431.1, C-Cl in OC(c1cncnc1)C1CCCCC1Cl 361.9
ΔH = 657.8 - 793.0 = -135.2 kJ/mol